# Computed enthalpies of isomers (isolated molecules, 298.15 K)

## C14H21N3O2 (±1.2 kJ/mol)

isomer: relative enthalpy (kJ/mol)
CC(=O)[C@@H]1CC[C@@H](C(C)=O)[C@@H](NCn2ccnc2)C1: 0.0
CC(=O)[C@@H]1CC[C@@H](C(C)=O)[C@H](NCn2ccnc2)C1: 0.5
CC(=O)[C@@H]1CC[C@H](C(C)=O)[C@H](NCn2ccnc2)C1: 11.7

## C6H9NO3S (±0.9 kJ/mol)

CS[C@@H]1C(=O)NC(=O)[C@H]1CO: 0.0
CS[C@@H]1C(=O)NC(=O)[C@@H]1CO: 3.0

## C5H7F3N2O2 (±2 kJ/mol)

CC(=O)NC(=N)COC(F)(F)F: 0.0
N#C[C@@](N)(CCO)OC(F)(F)F: 87.3
CO[C@@](N)(C#N)COC(F)(F)F: 118.6
CC(=O)N[C@@H]1C[N@@]1OC(F)(F)F: 233.8